Distorted molecules: calculated positions (Å) and forces (eV/Å, ±0.009); atoms in the order of the SMILES, hydrogens last

**CC(=O)/C=C\C=N\c1ccc(Cl)cc1**

Energy above the relaxed shape: 7.326 eV

{"atoms": ["C", "C", "O", "C", "C", "C", "N", "C", "C", "C", "C", "Cl", "C", "C", "H", "H", "H", "H", "H", "H", "H", "H", "H", "H"],
 "positions": [[-3.836, 1.327, 2.878], [-2.623, 0.776, 1.93], [-1.818, -0.01, 2.386], [-2.833, 0.796, 0.499], [-1.944, 0.832, -0.52], [-0.456, 0.404, -0.538], [-0.005, 0.08, -1.501], [1.483, -0.295, -1.245], [1.946, -1.38, -0.471], [3.171, -1.83, -0.396], [4.057, -1.357, -1.246], [5.933, -1.786, -1.097], [3.615, -0.258, -2.288], [2.315, 0.1, -2.279], [-4.782, 0.409, 2.651], [-4.172, 2.235, 2.701], [-3.483, 0.859, 3.871], [-3.958, 1.489, 0.283], [-2.416, 0.896, -1.619], [-0.206, 0.164, 0.499], [1.016, -1.699, 0.104], [3.28, -2.551, 0.395], [4.238, 0.018, -2.943], [2.207, 0.983, -3.051]],
 "forces": [[1.709, -9.664, 0.246], [-2.164, -1.425, 1.329], [0.649, 0.496, 0.659], [-3.097, 4.781, -1.773], [-0.822, -0.959, -2.82], [-11.245, 4.202, 15.605], [10.921, -4.786, -13.04], [-1.294, -1.718, -2.696], [-8.639, 3.47, 0.297], [1.753, -2.68, 2.348], [3.547, 3.677, -4.15], [-2.979, 0.585, -0.344], [-1.842, -6.339, 7.613], [0.895, 3.657, -1.758], [2.609, 2.974, 0.198], [-1.492, 4.215, -0.213], [-0.704, 1.986, -1.037], [3.179, -2.684, 0.203], [1.214, 0.26, 2.51], [1.12, 0.548, 0.125], [1.902, -0.491, -0.029], [0.988, -0.344, -0.159], [4.758, 2.164, -4.729], [-0.968, -1.925, 1.613]]}

**C=C[C@@H](OC/C=C/Br)OC(F)(F)F**

Energy above the relaxed shape: 1.310 eV

{"atoms": ["C", "C", "C", "O", "C", "C", "C", "Br", "O", "C", "F", "F", "F", "H", "H", "H", "H", "H", "H", "H", "H"],
 "positions": [[2.343, 0.597, -1.764], [2.136, 0.666, -0.499], [0.867, 0.324, 0.062], [0.944, -0.567, 1.05], [-0.322, -1.16, 1.641], [-0.929, -2.082, 0.543], [-2.103, -1.869, 0.114], [-2.872, -2.957, -1.197], [0.231, 1.525, 0.71], [-0.669, 2.191, 0.121], [-0.436, 2.546, -1.115], [-1.866, 1.434, 0.013], [-1.017, 3.321, 0.758], [1.512, 0.376, -2.558], [3.258, 0.687, -2.246], [2.913, 0.826, 0.176], [0.064, 0.054, -0.632], [-0.95, -0.32, 1.742], [-0.056, -1.755, 2.452], [-0.308, -2.972, 0.157], [-2.689, -0.996, 0.344]],
 "forces": [[-2.44, -0.84, -4.488], [0.033, -0.319, 1.123], [-4.176, 0.145, 0.496], [0.578, -1.946, 2.072], [0.931, 0.111, -5.18], [4.964, -1.366, 1.981], [-3.276, 0.875, -1.709], [-0.316, -0.224, -0.275], [2.109, 0.094, 1.738], [-3.592, 0.672, -0.695], [0.761, 0.129, -1.375], [0.793, 0.507, 0.321], [0.385, -0.753, 0.352], [1.284, 0.365, 1.9], [1.7, 0.456, -0.336], [1.152, 0.361, 1.067], [0.541, -0.168, -0.632], [-0.92, 0.641, 1.022], [0.657, -0.263, 1.557], [-0.963, 1.537, 0.837], [-0.203, -0.015, 0.221]]}